# Reaction enthalpies from bond strengths (computed, isolated molecules, 298.15 K, bond dissociation enthalpies in kJ/mol, machine-learned potential, ±3 kJ/mol)

CCC(NC(=O)c1ccccc1)C(C)=O + O → O=C(O)c1ccccc1 + CCC(N)C(C)=O
Broken: C-N in CCC(NC(=O)c1ccccc1)C(C)=O 413.2, O-H in O 496.4
Formed: C-O in O=C(O)c1ccccc1 458.3, N-H in CCC(N)C(C)=O 419.7
ΔH = 909.6 - 878.0 = 31.6 kJ/mol